Enthalpies of isomers (computed, isolated molecules, 298.15 K):

**C6H6F4O2 (±0.5 kcal/mol)**

isomer: ΔH relative to the lowest isomer listed (kcal/mol)
O=C1OC[C@@H](CF)[C@@H]1C(F)(F)F: 0.0
O=C1OC[C@@H](C(F)F)[C@@H]1C(F)F: 2.4
O=C(/C=C(\O)C(F)(F)F)CCF: 13.0
O=C1[C@@H](OC(F)(F)F)CC[C@@H]1F: 13.2
O=C(CCF)C(=O)CC(F)(F)F: 13.3
O=C(/C=C/CF)OCC(F)(F)F: 14.2
O=C(CF)CCC(=O)C(F)(F)F: 16.0
O=C(CC(F)F)C(=O)CC(F)F: 17.0
O=C(/C=C/[C@@H](O)CF)C(F)(F)F: 28.8
C=C[C@@H](F)O/C=C\OC(F)(F)F: 43.4
C=C[C@@H](O/C=C\F)OC(F)(F)F: 47.1
C=C(CO/C=C\F)OC(F)(F)F: 50.7

**C11H10FNO2 (±0.2 kcal/mol)**

NC(=O)/C=C/C(=O)Cc1ccc(F)cc1: 0.0
NC(=O)/C=C\C(=O)Cc1ccc(F)cc1: 2.1